## Calculated electron affinities of radicals (gas phase, 298.15 K, ±0.02 eV)

radical	anion	electron affinity (eV)
[CH2]S(=O)(=O)C(C#N)CC=C	C=CCC(C#N)S([CH2-])(=O)=O	2.882
C=CC[C](C#N)S(C)(=O)=O	C=CC[C-](C#N)S(C)(=O)=O	2.996